**Reaction enthalpies from bond strengths (computed, gas phase, 298.15 K, bond dissociation enthalpies in kJ/mol, machine-learned potential, ±2 kJ/mol)**

CC(CC=O)CS(C)(=O)=O + O (water) -> CC(O)CC=O + CS(C)(=O)=O (dimethyl sulfone); broken C-C in CC(CC=O)CS(C)(=O)=O 385.7, O-H in O (water) 496.4; formed C-O in CC(O)CC=O 407.5, C-H in CS(C)(=O)=O (dimethyl sulfone) 437.7; ΔH 882.1 - 845.2 = 36.9 kJ/mol